## Computed acidities of C#CCC(=O)N(C)CC(N)=O (isolated molecules, 298.15 K, ±0.02 eV)

{"ion_formed": "C#C[CH-]C(=O)N(C)CC(N)=O", "atom": "C", "deprotonation_enthalpy_ev": 15.032}
{"ion_formed": "C#CCC(=O)N(C)CC([NH-])=O", "atom": "N", "deprotonation_enthalpy_ev": 15.149}
{"ion_formed": "C#CCC(=O)N(C)[CH-]C(N)=O", "atom": "C", "deprotonation_enthalpy_ev": 15.532}
{"ion_formed": "[C-]#CCC(=O)N(C)CC(N)=O", "atom": "C", "deprotonation_enthalpy_ev": 15.573}